Computed bonds broken and formed (isolated molecules, 298.15 K, bond dissociation enthalpies in kJ/mol, machine-learned potential, ±2 kJ/mol)

CSc1cccnc1S + C (methane) → CC (ethane) + Sc1cccnc1S; broken C-S in CSc1cccnc1S 278, C-H in C (methane) 438; formed C-C in CC (ethane) 377, S-H in Sc1cccnc1S 334; ΔH 716 - 711 = 5 kJ/mol

CC(CF)=NO + N (ammonia) → NO (hydroxylamine) + CC(=N)CF; broken O-N in CC(CF)=NO 264, N-H in N (ammonia) 449; formed O-N in NO (hydroxylamine) 266, N-H in CC(=N)CF 387; ΔH 713 - 653 = 60 kJ/mol

C#CCCCCC=O + O (water) → C#CCCC(O)CC=O + [H][H] (hydrogen); broken C-H in C#CCCCCC=O 418, O-H in O (water) 496; formed C-O in C#CCCC(O)CC=O 411, H-H in [H][H] (hydrogen) 435; ΔH 914 - 846 = 68 kJ/mol